Heats of reaction, computed (isolated molecules, 298.15 K, ±3 kJ/mol)

reaction	type	ΔH (kJ/mol)	Gibbs energy of reaction (kJ/mol)
NC(=O)CC(=O)CCl + C = CCC(N)=O + O=CCCl	exchange of groups with methane	37.5	22.2
NC(=O)CC(=O)CCl + O = N + O=C(O)CC(=O)CCl	hydrolysis of the C(=O)-N bond	6.0	5.8
NC(=O)CC(=O)CCl + CN = CN=C(CCl)CC(N)=O + O	imine formation with methylamine	-13.7	-8.2
NC(=O)CC(=O)CCl + O = NC(=O)CC(=O)CO + Cl	exchange of chlorine for hydroxyl	2.4	5.4
NC(CS)Cc1ccccc1 + ClCl = NC(Cc1ccccc1)C(S)Cl + Cl	chlorination of a saturated carbon	-122.5	-117.5
NC(CS)Cc1ccccc1 + C = CCc1ccccc1 + NCCS	exchange of groups with methane	30.8	19.7
NC(CS)Cc1ccccc1 + O[N+](=O)[O-] = NC(CS)Cc1cccc([N+](=O)[O-])c1 + O	nitration of the aromatic ring with nitric acid	-125.3	-117.5
NC(CS)Cc1ccccc1 + ClCl = NC(CS)Cc1cccc(Cl)c1 + Cl	chlorination of the aromatic ring	-119.5	-116.7
O=C(O)c1cc(F)no1 = Fc1ccon1 + O=C=O	loss of carbon dioxide	-37.1	-80.8
O=C(O)c1cc(F)no1 + CO = COC(=O)c1cc(F)no1 + O	esterification with methanol	-23.9	-19.3
O=C(O)c1cc(F)no1 + CN = CNC(=O)c1cc(F)no1 + O	condensation of the acid with methylamine	-46.9	-45.2
O=C(O)c1cc(F)no1 + O[N+](=O)[O-] = O=C(O)c1onc(F)c1[N+](=O)[O-] + O	nitration of the aromatic ring with nitric acid	-62.3	-54.4
CN(C)C1CCC(C#N)C1=O + C#N = CN(C)C1CCC(C#N)C1(O)C#N	addition of hydrogen cyanide to the carbonyl group	-56.8	-8.3
CN(C)C1CCC(C#N)C1=O + O = CN(C)C1CCC(C#N)C1(O)O	hydration of the carbonyl group	-40.3	8.7
CN(C)C1CCC(C#N)C1=O + ClCl = CN(CCl)C1CCC(C#N)C1=O + Cl	chlorination of a saturated carbon	-142.9	-140.1
CN(C)C1CCC(C#N)C1=O + CN = CN=C1C(C#N)CCC1N(C)C + O	imine formation with methylamine	-13.1	-8.2
CC#CCC(=O)C=C(O)OC + ClCl = COC(O)=CC(=O)CC#CCCl + Cl	chlorination of a saturated carbon	-105.2	-99.6
CC#CCC(=O)C=C(O)OC + O = CC#CCC(=O)C(O)C(O)OC	addition of water to the C=C bond	33.7	77.9
CC#CCC(=O)C=C(O)OC + NO = CC#CCC(C=C(O)OC)=NO + O	oxime formation	-8.5	-3.1
CC#CCC(=O)C=C(O)OC + Cl = CC#CCC(=O)C(Cl)C(O)OC	addition of hydrogen chloride to the C=C bond	31.4	73.5
OC1CN(F)CCO1 = FN1C=COCC1 + O	loss of water	53.8	4.1
OC1CN(F)CCO1 = O=C1CN(F)CCO1 + [H][H]	loss of hydrogen from the alcohol	40.0	0.6
OC1CN(F)CCO1 + ClCl = OC1(Cl)CN(F)CCO1 + Cl	chlorination of a saturated carbon	-140.1	-137.9
OC1CN(F)CCO1 + ClCl = OC1CN(F)C(Cl)CO1 + Cl	chlorination of a saturated carbon	-121.6	-120.2